# Computed acidities (gas phase, 298.15 K, from a machine-learned potential, ±0.02 eV)

## COCc1cc(NC(C)=O)no1

ion formed: atom | deprotonation enthalpy (eV)
- COCc1cc([N-]C(C)=O)no1: N | 14.869
- [CH2-]C(=O)Nc1cc(COC)on1: C | 15.673

## C#CCNC(=O)C(C[N+](=O)[O-])C(C)C

- C#CCNC(=O)C([CH-][N+](=O)[O-])C(C)C: C | 14.697
- C#CC[N-]C(=O)C(C[N+](=O)[O-])C(C)C: N | 14.806
- C#CCNC(=O)[C-](C[N+](=O)[O-])C(C)C: C | 15.348
- [C-]#CCNC(=O)C(C[N+](=O)[O-])C(C)C: C | 15.838

## NCN1CCC(N)C1

- [NH-]CN1CCC(N)C1: N | 16.881
- [NH-]C1CCN(CN)C1: N | 16.924

## NCc1cc2ccc(C(F)(F)F)cc2o1

- [NH-]Cc1cc2ccc(C(F)(F)F)cc2o1: N | 16.538

## CC(=O)c1ncc(C(=O)O)cn1

- CC(=O)c1ncc(C(=O)[O-])cn1: O | 14.128
- [CH2-]C(=O)c1ncc(C(=O)O)cn1: C | 15.455